**Bond lengths and angles (calculated, gas phase, atoms numbered as in the SMILES, hydrogens last)**

CSN[C@@H](Oc1ccccc1)C(=O)O

{"bond": "C1-S2", "length_angstrom": 1.797}
{"bond": "S2-N3", "length_angstrom": 1.702}
{"bond": "N3-C4", "length_angstrom": 1.419}
{"bond": "C4-O5", "length_angstrom": 1.441}
{"bond": "O5-C6", "length_angstrom": 1.382}
{"bond": "C6:C7", "length_angstrom": 1.389}
{"bond": "C7:C8", "length_angstrom": 1.391}
{"bond": "C8:C9", "length_angstrom": 1.391}
{"bond": "C9:C10", "length_angstrom": 1.392}
{"bond": "C10:C11", "length_angstrom": 1.390}
{"bond": "C4-C12", "length_angstrom": 1.537}
{"bond": "C12=O13", "length_angstrom": 1.197}
{"bond": "C12-O14", "length_angstrom": 1.333}
{"bond": "C11:C6", "length_angstrom": 1.390}

{"angle": "C1-S2-N3", "value_degrees": 99.7}
{"angle": "S2-N3-C4", "value_degrees": 116.7}
{"angle": "N3-C4-O5", "value_degrees": 115.1}
{"angle": "N3-C4-C12", "value_degrees": 110.4}
{"angle": "O5-C4-C12", "value_degrees": 106.2}
{"angle": "C4-O5-C6", "value_degrees": 114.0}
{"angle": "O5-C6-C7", "value_degrees": 119.0}
{"angle": "O5-C6-C11", "value_degrees": 119.8}
{"angle": "C7-C6-C11", "value_degrees": 121.1}
{"angle": "C6-C7-C8", "value_degrees": 119.2}
{"angle": "C7-C8-C9", "value_degrees": 120.3}
{"angle": "C8-C9-C10", "value_degrees": 119.9}
{"angle": "C9-C10-C11", "value_degrees": 120.2}
{"angle": "C10-C11-C6", "value_degrees": 119.2}

C[Si](C)(C)[C@@H](NC(N)=O)C(=O)O

{"bond": "C1-Si2", "length_angstrom": 1.862}
{"bond": "Si2-C3", "length_angstrom": 1.859}
{"bond": "Si2-C4", "length_angstrom": 1.866}
{"bond": "Si2-C5", "length_angstrom": 1.923}
{"bond": "C5-N6", "length_angstrom": 1.455}
{"bond": "N6-C7", "length_angstrom": 1.371}
{"bond": "C7-N8", "length_angstrom": 1.381}
{"bond": "C7=O9", "length_angstrom": 1.217}
{"bond": "C5-C10", "length_angstrom": 1.491}
{"bond": "C10=O11", "length_angstrom": 1.207}
{"bond": "C10-O12", "length_angstrom": 1.347}

{"angle": "C1-Si2-C3", "value_degrees": 110.7}
{"angle": "C1-Si2-C4", "value_degrees": 111.3}
{"angle": "C1-Si2-C5", "value_degrees": 109.4}
{"angle": "C3-Si2-C4", "value_degrees": 110.9}
{"angle": "C3-Si2-C5", "value_degrees": 107.4}
{"angle": "C4-Si2-C5", "value_degrees": 106.9}
{"angle": "Si2-C5-N6", "value_degrees": 110.4}
{"angle": "Si2-C5-C10", "value_degrees": 111.5}
{"angle": "N6-C5-C10", "value_degrees": 108.2}
{"angle": "C5-N6-C7", "value_degrees": 118.4}
{"angle": "N6-C7-N8", "value_degrees": 114.1}
{"angle": "N6-C7-O9", "value_degrees": 123.2}
{"angle": "N8-C7-O9", "value_degrees": 122.7}
{"angle": "C5-C10-O11", "value_degrees": 125.1}

C[Si](C)(C)[C@@H](NCC#N)C(=O)O

{"bond": "C1-Si2", "length_angstrom": 1.861}
{"bond": "Si2-C3", "length_angstrom": 1.868}
{"bond": "Si2-C4", "length_angstrom": 1.860}
{"bond": "Si2-C5", "length_angstrom": 1.921}
{"bond": "C5-N6", "length_angstrom": 1.456}
{"bond": "N6-C7", "length_angstrom": 1.453}
{"bond": "C7-C8", "length_angstrom": 1.478}
{"bond": "C8#N9", "length_angstrom": 1.157}
{"bond": "C5-C10", "length_angstrom": 1.498}
{"bond": "C10=O11", "length_angstrom": 1.203}
{"bond": "C10-O12", "length_angstrom": 1.354}

{"angle": "C1-Si2-C3", "value_degrees": 110.7}
{"angle": "C1-Si2-C4", "value_degrees": 112.0}
{"angle": "C1-Si2-C5", "value_degrees": 108.3}
{"angle": "C3-Si2-C4", "value_degrees": 109.9}
{"angle": "C3-Si2-C5", "value_degrees": 106.6}
{"angle": "C4-Si2-C5", "value_degrees": 109.2}
{"angle": "Si2-C5-N6", "value_degrees": 109.4}
{"angle": "Si2-C5-C10", "value_degrees": 109.2}
{"angle": "N6-C5-C10", "value_degrees": 110.6}
{"angle": "C5-N6-C7", "value_degrees": 115.0}
{"angle": "N6-C7-C8", "value_degrees": 113.2}
{"angle": "C7-C8-N9", "value_degrees": 176.1}
{"angle": "C5-C10-O11", "value_degrees": 126.8}
{"angle": "C5-C10-O12", "value_degrees": 111.0}